Conformers of C=C(/C=C/c1ccccc1)SC, calculated (gas phase, atoms numbered as in the SMILES, hydrogens last, machine-learned potential, ±0.4 kJ/mol)

conformer: shape | relative energy (kJ/mol)
1: C1-C2-C3-C4 168°; C3-C4-C5-C6 174°; C1-C2-S11-C12 115° | 0.0
2: C1-C2-C3-C4 43°; C3-C4-C5-C6 14°; C1-C2-S11-C12 -137° | 5.8
3: C1-C2-C3-C4 20°; C3-C4-C5-C6 -5°; C1-C2-S11-C12 117° | 15.7